# Isomers (calculated, isolated molecules, 298.15 K)

## C10H12ClN (±0.2 kcal/mol)

isomer,enthalpy above the lowest of these (kcal/mol)
ClC[N@@]1C[C@@H]1Cc1ccccc1,0.0
ClC[N@@]1C[C@H]1Cc1ccccc1,6.2

## C5H8O3S2 (±0.2 kcal/mol)

isomer,enthalpy above the lowest of these (kcal/mol)
C[S@@](=O)/C=C/C(=O)OCS,0.0
C[S@@](=O)/C=C\C(=O)OCS,2.4

## C11H17N5O3S2 (±0.9 kcal/mol)

isomer,enthalpy above the lowest of these (kcal/mol)
Cc1n[nH]c(C(=O)OCC[C@@H](CN[C@H]2CS2)SC(N)=O)n1,0.0
NS(=O)(=O)[C@@H]1CCC[C@@H](SCc2ncncn2)[C@H]1/C=N/O,32.3

## C4H5FN2O (±0.18 kcal/mol)

isomer,enthalpy above the lowest of these (kcal/mol)
N#CCC/C(F)=N/O,0.0
N#CCC/C(F)=N\O,1.2

## C10H18ClNO2 (±0.2 kcal/mol)

isomer,enthalpy above the lowest of these (kcal/mol)
CO[C@H]1CC[C@](C(C)=O)([C@@H](N)Cl)CC1,0.0
CO[C@H]1CC[C@@](C(C)=O)([C@@H](N)Cl)CC1,0.3

## C8H13N3O4S2 (±0.3 kcal/mol)

isomer,enthalpy above the lowest of these (kcal/mol)
CS(=O)(=O)[C@@H](O[C@H]1CCCSC1)c1nnon1,0.0
CS(=O)(=O)[C@@H](O[C@@H]1CCCSC1)c1nnon1,0.3